Deprotonation enthalpy by substituent, calculated (isolated molecules, 298.15 K, ±0.5 kcal/mol):

substituent	molecule	product	deprotonation enthalpy (kcal/mol)
cyano	N#CC(N)C(=O)NCC1CC1	N#CC([NH-])C(=O)NCC1CC1	361.7
acetamido	CC(=O)NC(N)C(=O)NCC1CC1	CC(=O)NC([NH-])C(=O)NCC1CC1	371.2
4-methoxyphenyl	COc1ccc(C(N)C(=O)NCC2CC2)cc1	COc1ccc(C([NH-])C(=O)NCC2CC2)cc1	373.7
phenyl	NC(C(=O)NCC1CC1)c1ccccc1	[NH-]C(C(=O)NCC1CC1)c1ccccc1	373.7
cyclopropyl	NC(C(=O)NCC1CC1)C1CC1	[NH-]C(C(=O)NCC1CC1)C1CC1	374.6
benzyl	NC(Cc1ccccc1)C(=O)NCC1CC1	[NH-]C(Cc1ccccc1)C(=O)NCC1CC1	375.0
isopropyl	CC(C)C(N)C(=O)NCC1CC1	CC(C)C([NH-])C(=O)NCC1CC1	376.2
methyl	CC(N)C(=O)NCC1CC1	CC([NH-])C(=O)NCC1CC1	379.0